**Calculated conformers of CO/C=C/O[N+](=O)[O-] (isolated molecules, atoms numbered as in the SMILES, hydrogens last, ±0.004 eV)**

conformer,shape,ΔE (eV)
1,C1-O2-C3-C4 3°; C3-C4-O5-N6 116°; C4-O5-N6-O7 180°,0.000
2,C1-O2-C3-C4 175°; C3-C4-O5-N6 -116°; C4-O5-N6-O7 -179°,0.095